Relaxed molecules: computed positions (Å); atoms in the order of the SMILES, hydrogens last

## O=[N+]([O-])O[C@@H]1CCC[C@H]1C1CC1

atom  x (Å)  y (Å)  z (Å)
O1    -1.13  2.13   3.28
N2    -0.32  1.38   2.82
O3    0.60   0.82   3.36
O4    -0.52  1.15   1.45
C5    0.46   0.25   0.87
C6    1.84   0.90   0.67
C7    2.03   0.99   -0.85
C8    1.19   -0.17  -1.37
C9    -0.08  -0.09  -0.52
C10   -0.96  -1.30  -0.56
C11   -2.01  -1.42  -1.63
C12   -2.41  -1.17  -0.20
H13   0.51   -0.63  1.50
H14   2.60   0.27   1.12
H15   1.89   1.87   1.17
H16   1.62   1.93   -1.23
H17   3.07   0.95   -1.15
H18   0.98   -0.12  -2.44
H19   1.70   -1.12  -1.18
H20   -0.66  0.78   -0.86
H21   -0.47  -2.22  -0.26
H22   -2.09  -0.60  -2.33
H23   -2.20  -2.40  -2.05
H24   -2.88  -1.98  0.34
H25   -2.77  -0.18  0.05

## O=C(CF)CCc1ccccc1

atom  x (Å)  y (Å)  z (Å)
O1    0.95   -2.11  0.95
C2    1.61   -1.52  0.13
C3    3.09   -1.33  0.41
F4    3.75   -0.77  -0.66
C5    1.06   -0.98  -1.16
C6    -0.46  -0.96  -1.20
C7    -1.04  0.14   -0.36
C8    -1.09  1.45   -0.86
C9    -1.59  2.49   -0.09
C10   -2.07  2.24   1.20
C11   -2.03  0.94   1.70
C12   -1.52  -0.10  0.93
H13   3.20   -0.67  1.27
H14   3.54   -2.29  0.64
H15   1.47   -1.61  -1.96
H16   1.48   0.01   -1.33
H17   -0.78  -0.83  -2.23
H18   -0.84  -1.93  -0.86
H19   -0.73  1.65   -1.86
H20   -1.63  3.49   -0.49
H21   -2.47  3.04   1.80
H22   -2.40  0.74   2.70
H23   -1.48  -1.10  1.33